Electron affinities of radicals, calculated (isolated molecules, 298.15 K, from a machine-learned potential, ±2 kJ/mol):

radical: anion; electron affinity (kJ/mol)
- [O]P(=O)(O)CC(O)C[N+](=O)[O-]: O=[N+]([O-])CC(O)CP(=O)([O-])O; 468